# Bond dissociation enthalpies (calculated, gas phase, 298.15 K, ±1.9 kJ/mol)

## CNS(=O)(=O)CC=O

bond: radicals formed; bond dissociation enthalpy (kJ/mol)
C-S: CN[S](=O)=O + [CH2]C=O; 272
N-S: C[NH] + O=CC[S](=O)=O; 322
C-C: [CH2]S(=O)(=O)NC + [CH]=O; 351
C-N: [CH3] + [NH]S(=O)(=O)CC=O; 374
C-H: CNS(=O)(=O)C[C]=O + [H]; 379
C-H: [CH2]NS(=O)(=O)CC=O + [H]; 403
C-H: CNS(=O)(=O)[CH]C=O + [H]; 404
N-H: C[N]S(=O)(=O)CC=O + [H]; 423

## C=Cc1c(N)cnn1C

C-N: C=CC1=C(N)C=N[N]1 + [CH3]; 327
N-H: C=Cc1c([NH])cnn1C + [H]; 358
C-H: [CH2]n1ncc(N)c1C=C + [H]; 389
C-H: C=[C]c1c(N)cnn1C + [H]; 427
C-N: C=Cc1[c]cnn1C + [NH2]; 448
C-H: [CH]=Cc1c(N)cnn1C + [H]; 466
C-H: C=Cc1c(N)[c]nn1C + [H]; 493
C-C: [CH]=C + Cn1[c]c(N)cn1; 502

## CSc1ccc(CO)s1

C-S: [CH3] + OCc1ccc([S])s1; 258
C-O: [CH2]c1ccc(SC)s1 + [OH]; 326
C-H: CSc1ccc([CH]O)s1 + [H]; 343
C-S: C[S] + OCc1cc[c]s1; 379
C-H: [CH2]Sc1ccc(CO)s1 + [H]; 395
C-C: CSc1cc[c]s1 + [CH2]O; 431
O-H: CSc1ccc(C[O])s1 + [H]; 445
C-H: CSc1c[c]c(CO)s1 + [H]; 482
C-H: CSc1[c]cc(CO)s1 + [H]; 485

## C#CC(N)CF

C-C: C#C[CH]N + [CH2]F; 308
C-N: C#C[CH]CF + [NH2]; 316
C-H: C#C[C](N)CF + [H]; 336
C-H: C#CC(N)[CH]F + [H]; 424
N-H: C#CC([NH])CF + [H]; 428
C-F: C#CC([CH2])N + [F]; 474
C-C: [C]#C + N[CH]CF; 479
C-H: [C]#CC(N)CF + [H]; 557

## CCCC#CCC=O

C-C: [CH2]C#CCCC + [CH]=O; 297
C-C: [CH2]C + [CH2]C#CCC=O; 327
C-H: CCCC#C[CH]C=O + [H]; 341
C-H: CC[CH]C#CCC=O + [H]; 373
C-H: CCCC#CC[C]=O + [H]; 375
C-C: [CH3] + [CH2]CC#CCC=O; 379
C-H: C[CH]CC#CCC=O + [H]; 418
C-H: [CH2]CCC#CCC=O + [H]; 425
C-C: [C]#CCCC + [CH2]C=O; 486
C-C: [CH2]CC + [C]#CCC=O; 525

## CC(C)(N)CO

C-C: C[C](C)N + [CH2]O; 342
C-C: [CH3] + C[C](N)CO; 353
C-N: C[C](C)CO + [NH2]; 371
C-H: CC(C)(N)[CH]O + [H]; 395
C-O: [CH2]C(C)(C)N + [OH]; 405
N-H: CC(C)([NH])CO + [H]; 423
C-H: [CH2]C(C)(N)CO + [H]; 426
O-H: CC(C)(N)C[O] + [H]; 446

## NCC1CC1B(O)O

C-N: [NH2] + [CH2]C1CC1B(O)O; 346
C-C: [CH2]N + OB(O)C1[CH]C1; 382
C-H: N[CH]C1CC1B(O)O + [H]; 392
N-H: [NH]CC1CC1B(O)O + [H]; 420
C-H: NCC1C[C]1B(O)O + [H]; 437
C-H: NC[C]1CC1B(O)O + [H]; 448
C-H: NCC1[CH]C1B(O)O + [H]; 466
O-H: NCC1CC1B([O])O + [H]; 477
C-B: NCC1[CH]C1 + O[B]O; 479
B-O: NCC1CC1[B]O + [OH]; 620

## COC(C=O)CC(F)F

C-C: CO[CH]C=O + [CH2]C(F)F; 318
C-O: C[O] + O=C[CH]CC(F)F; 318
C-C: CO[CH]CC(F)F + [CH]=O; 322
C-H: CO[C](C=O)CC(F)F + [H]; 342
C-O: [CH3] + [O]C(C=O)CC(F)F; 349
C-H: COC([C]=O)CC(F)F + [H]; 371
C-C: [CH2]C(C=O)OC + F[CH]F; 400
C-H: [CH2]OC(C=O)CC(F)F + [H]; 408
C-H: COC(C=O)C[C](F)F + [H]; 429
C-H: COC([CH]C(F)F)C=O + [H]; 431
C-F: COC(C=O)C[CH]F + [F]; 507